**Geometry and vibrations (computed, gas phase, Å, at the energy minimum)**

O=CBCC1CCC1, C6H11BO:

Harmonic vibrations (cm^-1): 27, 48, 109, 126, 174, 211, 296, 362, 407, 537, 620, 761, 783, 794, 897, 914, 936, 940, 966, 979, 989, 1038, 1111, 1131, 1144, 1200, 1214, 1258, 1259, 1264, 1276, 1296, 1319, 1391, 1412, 1423, 1483, 1491, 1518, 1687, 2611, 2885, 2946, 3038, 3050, 3051, 3057, 3068, 3112, 3114, 3132
Zero-point energy: 4.330 eV
Entropy at 298.15 K (vibrations below 60 cm^-1 counted as 60): 397.7 J/(mol K)
Rotational constants (GHz): 5.346, 0.889, 0.828

19
O=CBCC1CCC1
H 0.8220 -0.5779 1.3137
H 0.7766 0.2357 -1.6242
C 2.3385 0.8843 -0.2384
C 0.4875 0.1067 0.5310
H 3.1193 0.4021 0.3477
C 1.2294 1.4548 0.6721
B -1.6740 -1.3102 0.2049
H 0.6765 2.2456 0.1634
C -3.0425 -1.4539 -0.5606
H -1.3743 0.8130 -0.3082
C -1.0266 0.0854 0.4310
O -2.9438 -1.4692 -1.7798
C 1.3104 -0.1464 -0.7526
H 1.6466 -1.1607 -0.9579
H 1.4988 1.7929 1.6708
H 2.7982 1.5517 -0.9629
H -1.4641 0.4202 1.3880
H -4.0428 -1.5587 -0.0976
H -1.1358 -2.3151 0.5596

O=CBCO, C2H5BO2:

Harmonic vibrations (cm^-1): 82, 97, 170, 222, 312, 491, 600, 775, 835, 946, 1001, 1093, 1191, 1229, 1245, 1403, 1413, 1461, 1687, 2654, 2928, 2971, 3001, 3857
Zero-point energy: 1.963 eV
Entropy at 298.15 K (vibrations below 60 cm^-1 counted as 60): 332.6 J/(mol K)
Rotational constants (GHz): 10.729, 3.140, 2.730

10
O=CBCO
C 0.7000 -0.0096 -0.7447
H 0.6276 0.3679 -1.7739
O -0.6918 0.0995 2.3113
C -1.1949 0.1224 1.1970
O 0.4133 -1.4013 -0.6746
H -0.2068 2.0116 0.1234
H 1.0655 -1.8797 -1.1873
B -0.2617 0.8244 0.1468
H -2.1780 -0.3481 1.0247
H 1.7269 0.2130 -0.4226

O=CBCc1ccncc1, C7H8BNO:

Harmonic vibrations (cm^-1): 34, 41, 61, 128, 192, 243, 289, 369, 383, 510, 530, 677, 746, 773, 789, 802, 832, 870, 885, 981, 1004, 1005, 1008, 1009, 1086, 1091, 1118, 1186, 1210, 1235, 1244, 1269, 1367, 1408, 1445, 1486, 1526, 1605, 1638, 1690, 2640, 2892, 3075, 3140, 3172, 3174, 3189, 3194
Zero-point energy: 3.735 eV
Entropy at 298.15 K (vibrations below 60 cm^-1 counted as 60): 410.2 J/(mol K)
Rotational constants (GHz): 3.154, 0.756, 0.683

18
O=CBCc1ccncc1
H 1.7229 1.4638 0.9181
H 0.2237 1.2717 1.8636
C 0.8619 0.8264 1.1033
B 1.2299 -0.6680 1.3801
C -1.2970 0.3965 -0.1562
N -1.3611 0.1203 -2.5435
H 2.2124 -1.1549 0.9174
C -1.9634 0.1637 -1.3521
H 0.4379 0.2746 -3.5237
O 0.5333 -1.5500 3.4585
C 0.7161 0.5568 -1.4135
C 0.0799 0.6183 -0.1746
H -3.0344 0.0065 -1.3548
H 1.7845 0.7056 -1.4926
H -0.5451 -2.1977 1.8867
C -0.0403 0.3144 -2.5535
H -1.8468 0.4215 0.7754
C 0.2855 -1.5694 2.2614

O=CCBC(=O)O, C3H5BO3:

Harmonic vibrations (cm^-1): 41, 64, 114, 135, 227, 332, 465, 500, 571, 644, 720, 800, 834, 928, 953, 1065, 1143, 1164, 1214, 1259, 1388, 1404, 1428, 1761, 1784, 2672, 2927, 2964, 3127, 3720
Zero-point energy: 2.253 eV
Entropy at 298.15 K (vibrations below 60 cm^-1 counted as 60): 372.9 J/(mol K)
Rotational constants (GHz): 4.881, 1.503, 1.365

12
O=CCBC(=O)O
O 1.7747 -2.0273 -0.6912
C -0.5913 1.3406 -0.2646
C 1.3279 -1.0752 -0.1024
B -1.0182 -0.0713 0.2980
H 1.8372 -0.0954 -0.1482
H -0.3596 2.4332 -1.7677
H 0.3203 -0.7474 1.7203
H -2.1683 -0.2491 0.5276
C 0.0669 -1.1102 0.7090
O -0.2454 2.2075 0.5071
O -0.6394 1.5220 -1.5948
H -0.3047 -2.1273 0.8069

O=CCB[C@H]1CO1, C4H7BO2:

Harmonic vibrations (cm^-1): 34, 87, 155, 172, 261, 293, 479, 562, 625, 771, 856, 864, 903, 945, 960, 1004, 1075, 1099, 1155, 1160, 1167, 1181, 1255, 1308, 1389, 1418, 1427, 1526, 1776, 2618, 2923, 2988, 3106, 3123, 3150, 3205
Zero-point energy: 2.915 eV
Entropy at 298.15 K (vibrations below 60 cm^-1 counted as 60): 363.7 J/(mol K)
Rotational constants (GHz): 6.348, 1.342, 1.256

14
O=CCB[C@H]1CO1
H -2.0013 -2.2447 0.7661
H -1.0913 -1.5193 -0.6591
H 0.9604 2.5784 -1.2886
O 0.5111 1.2183 -2.6943
C 1.0386 0.5293 -0.4663
C -0.6086 -0.6230 1.3303
B -0.0656 0.6404 0.6361
O 0.0590 -1.8827 1.0723
H -0.5200 1.7038 0.9300
C -1.1608 -1.6613 0.4133
H 1.1695 -0.4795 -0.8525
H 1.9534 0.8133 0.0759
H -1.0776 -0.5901 2.3063
C 0.8334 1.5171 -1.5696

O=CCBCl, C2H4BClO:

Harmonic vibrations (cm^-1): 55, 111, 220, 324, 500, 590, 813, 863, 953, 999, 1052, 1127, 1165, 1281, 1414, 1426, 1783, 2663, 2926, 2988, 3127
Zero-point energy: 1.635 eV
Entropy at 298.15 K (vibrations below 60 cm^-1 counted as 60): 330.2 J/(mol K)
Rotational constants (GHz): 17.446, 1.458, 1.434

9
O=CCBCl
H 0.0497 -0.0376 1.5182
H -1.0898 -1.1340 -1.1484
O -0.3799 -2.2799 0.3377
H -1.1601 0.7302 0.4712
H 0.7968 0.8758 -1.5502
C -0.6091 -1.2042 -0.1560
B 0.7653 0.9290 -0.3651
Cl 1.8812 2.0154 0.4088
C -0.2541 0.1054 0.4839